Conformers, computed (isolated molecules, atoms numbered as in the SMILES, hydrogens last, from a machine-learned potential, ±0.4 kJ/mol)

CN(C)c1cccc(CCO)c1OC(F)(F)F

conformer: shape | relative energy (kJ/mol)
1: C1-N2-C4-C5 16°; C7-C8-C9-C10 -87°; C8-C9-C10-O11 62°; C9-C10-O11-H31 -64°; C8-C12-O13-C14 -108° | 0.0
2: C1-N2-C4-C5 -15°; C7-C8-C9-C10 -102°; C8-C9-C10-O11 179°; C9-C10-O11-H31 67°; C8-C12-O13-C14 105° | 3.2
3: C1-N2-C4-C5 16°; C7-C8-C9-C10 -70°; C8-C9-C10-O11 -62°; C9-C10-O11-H31 63°; C8-C12-O13-C14 -109° | 3.7
4: C1-N2-C4-C5 -16°; C7-C8-C9-C10 -100°; C8-C9-C10-O11 65°; C9-C10-O11-H31 -174°; C8-C12-O13-C14 105° | 4.7
5: C1-N2-C4-C5 -115°; C7-C8-C9-C10 101°; C8-C9-C10-O11 180°; C9-C10-O11-H31 65°; C8-C12-O13-C14 -106° | 5.7

CN(C)c1cccc(F)c1C(F)(F)F

1: C1-N2-C4-C5 82°; C8-C10-C11-F12 -124° | 0.0
2: C1-N2-C4-C5 -64°; C8-C10-C11-F12 -120° | 0.2
3: C1-N2-C4-C5 -71°; C8-C10-C11-F12 28° | 8.9

CN(C)c1cccc(F)c1COc1cccc(C(=O)O)c1

1: C1-N2-C4-C5 -110°; C8-C10-C11-O12 -52°; C10-C11-O12-C13 -69°; C11-O12-C13-C14 173°; C16-C17-C18-O19 -177° | 0.0
2: C1-N2-C4-C5 113°; C8-C10-C11-O12 -84°; C10-C11-O12-C13 -179°; C11-O12-C13-C14 -180°; C16-C17-C18-O19 -180° | 3.3
3: C1-N2-C4-C5 18°; C8-C10-C11-O12 85°; C10-C11-O12-C13 179°; C11-O12-C13-C14 -179°; C16-C17-C18-O19 0° | 4.5
4: C1-N2-C4-C5 -109°; C8-C10-C11-O12 -52°; C10-C11-O12-C13 -68°; C11-O12-C13-C14 170°; C16-C17-C18-O19 -2° | 4.8
5: C1-N2-C4-C5 -18°; C8-C10-C11-O12 -85°; C10-C11-O12-C13 -178°; C11-O12-C13-C14 -2°; C16-C17-C18-O19 0° | 5.8